A relaxed molecule: computed positions (bohr); atoms in the order of the SMILES, hydrogens last

Positions:
C1 4.889 5.525 0.528
C2 3.609 3.900 -1.485
C3 4.032 1.141 -1.042
C4 2.222 -0.536 -0.542
O5 -0.269 0.104 -0.414
Si6 -2.567 -1.933 0.229
C7 -5.497 -0.017 0.175
C8 -2.021 -3.362 3.396
C9 -2.620 -4.446 -2.231
H10 4.636 7.531 0.135
H11 6.911 5.142 0.605
H12 4.102 5.126 2.388
H13 1.586 4.278 -1.518
H14 4.351 4.415 -3.342
H15 5.948 0.429 -1.091
H16 2.671 -2.510 -0.217
H17 -7.146 -1.185 0.584
H18 -5.772 0.848 -1.674
H19 -5.419 1.488 1.578
H20 -0.242 -4.401 3.461
H21 -3.530 -4.685 3.869
H22 -1.961 -1.914 4.860
H23 -0.854 -5.508 -2.267
H24 -4.144 -5.790 -1.879
H25 -2.906 -3.635 -4.104

Bonds of each atom but hydrogen, with their lengths:
C1: C2 2.886, H10 2.060, H11 2.059, H12 2.059
C2: C1 2.886, C3 2.826, H13 2.058, H14 2.065
C3: C2 2.826, C4 2.518, H15 2.045
C4: C3 2.518, O5 2.575, H16 2.050
O5: C4 2.575, Si6 3.137
Si6: O5 3.137, C7 3.501, C8 3.517, C9 3.517
C7: Si6 3.501, H17 2.062, H18 2.060, H19 2.059
C8: Si6 3.517, H20 2.061, H21 2.062, H22 2.060
C9: Si6 3.517, H23 2.061, H24 2.062, H25 2.061

Double bond: C3=C4

C3=C4 Z: C2 and O5 on the same side

SMILES: CC/C=C\O[Si](C)(C)C